A distorted molecule, calculated positions (Å) and forces (kcal/mol/Å, ±0.2). Atoms in the order of the SMILES, hydrogens last

CC(C)/C=C/C=C\C=C/[C@H]1CO1:

Energy above the relaxed shape: 59.0 kcal/mol

atom x y z Fx Fy Fz
C1 1.985 -3.844 1.482 33.1 51.4 -99.4
C2 0.818 -2.983 1.823 -10.4 43.1 -126.5
C3 -0.405 -3.361 1.024 -82.9 -34.3 54.1
C4 1.112 -1.511 1.520 -24.5 -19.1 11.2
C5 0.420 -0.585 0.830 42.7 -17.4 23.5
C6 0.885 0.801 0.740 -58.0 -86.8 -19.1
C7 0.257 1.638 -0.024 7.4 157.0 -31.7
C8 -0.900 1.504 -0.876 29.3 -34.9 45.2
C9 -1.517 2.408 -1.565 -66.8 91.6 -61.7
C10 -1.231 3.893 -1.775 93.2 -37.3 118.5
C11 -1.303 4.531 -2.984 -36.3 73.8 -80.3
O12 -2.226 4.910 -1.843 14.6 -26.3 -21.8
H13 2.210 -3.692 0.308 -12.2 -5.4 52.5
H14 1.841 -4.869 1.526 -6.7 -43.7 18.8
H15 2.905 -3.476 1.904 6.5 -6.7 14.9
H16 0.590 -3.128 2.769 -23.2 -4.6 109.5
H17 -1.429 -2.851 1.340 52.1 -13.0 -5.6
H18 -0.669 -4.439 1.197 9.2 15.9 -2.8
H19 -0.405 -3.255 -0.010 16.7 9.7 -42.9
H20 1.921 -1.190 2.075 45.2 22.1 21.6
H21 -0.426 -0.940 0.327 -28.9 0.9 -18.9
H22 1.724 1.057 1.225 63.1 21.0 43.1
H23 0.655 2.799 0.029 -18.1 -69.0 -5.7
H24 -1.341 0.555 -0.812 -15.1 -29.0 -8.3
H25 -2.450 2.240 -2.141 12.9 -17.7 13.0
H26 -0.300 4.245 -1.137 -43.8 -15.4 -24.9
H27 -1.880 4.145 -3.834 6.6 -5.1 10.9
H28 -0.651 5.375 -3.298 -5.7 -20.6 12.9